Bonds broken and formed, computed (isolated molecules, 298.15 K, bond dissociation enthalpies in kJ/mol, machine-learned potential, ±2 kJ/mol):

Sc1cnc(Br)nc1 + [H][H] (hydrogen) -> Brc1ncccn1 + S (hydrogen sulfide)
Broken: C-S in Sc1cnc(Br)nc1 371.5, H-H in [H][H] (hydrogen) 435.4
Formed: C-H in Brc1ncccn1 482.2, S-H in S (hydrogen sulfide) 380.5
ΔH = 806.9 - 862.7 = -55.8 kJ/mol

CC(=O)OC1CC(C)OC1=O + S (hydrogen sulfide) -> CC(=O)OS + CC1CCC(=O)O1
Broken: O-C in CC(=O)OC1CC(C)OC1=O 340.7, S-H in S (hydrogen sulfide) 380.5
Formed: O-S in CC(=O)OS 255.4, C-H in CC1CCC(=O)O1 399.2
ΔH = 721.2 - 654.6 = 66.6 kJ/mol

COC(=O)CC(O)CC(F)(F)F + [H][H] (hydrogen) -> OCCC(F)(F)F + COC(C)=O (methyl acetate)
Broken: C-C in COC(=O)CC(O)CC(F)(F)F 355.0, H-H in [H][H] (hydrogen) 435.4
Formed: C-H in OCCC(F)(F)F 399.1, C-H in COC(C)=O (methyl acetate) 412.1
ΔH = 790.4 - 811.2 = -20.8 kJ/mol

CSNC(=O)O + S (hydrogen sulfide) -> O=C(O)S + CSN
Broken: C-N in CSNC(=O)O 334.7, S-H in S (hydrogen sulfide) 380.5
Formed: C-S in O=C(O)S 326.6, N-H in CSN 345.2
ΔH = 715.2 - 671.8 = 43.4 kJ/mol